Calculated reaction enthalpies from bond strengths (gas phase, 298.15 K, bond dissociation enthalpies in kcal/mol, ±0.5 kcal/mol)

CSCNc1cccc(Cl)c1 + C → Cc1cccc(Cl)c1 + CSCN; broken C-N in CSCNc1cccc(Cl)c1 100.4, C-H in C 104.7; formed C-C in Cc1cccc(Cl)c1 103.5, N-H in CSCN 100.6; ΔH 205.1 - 204.1 = 1.0 kcal/mol

CSCNc1cccc(F)c1 + [H][H] → CSCN + Fc1ccccc1; broken N-C in CSCNc1cccc(F)c1 100.7, H-H in [H][H] 104.1; formed N-H in CSCN 100.6, C-H in Fc1ccccc1 112.9; ΔH 204.8 - 213.5 = -8.7 kcal/mol